Electron affinities of radicals (calculated, isolated molecules, 298.15 K, from a machine-learned potential, ±0.6 kcal/mol)

{"radical": "COC1(Cl)CC2=C([N]C=N2)C(B(O)O)C1", "anion": "COC1(Cl)Cc2nc[n-]c2C(B(O)O)C1", "electron_affinity_kcal_per_mol": 68.7}
{"radical": "COC1(Cl)Cc2nc[nH]c2C(B([O])O)C1", "anion": "COC1(Cl)Cc2nc[nH]c2C(B([O-])O)C1", "electron_affinity_kcal_per_mol": 87.4}